Bonds broken and formed, computed (gas phase, 298.15 K, bond dissociation enthalpies in kJ/mol, ±2 kJ/mol)

C=CC=CC=CC=C + OO -> C=CC=CC=CC(=C)O + O
Broken: C-H in C=CC=CC=CC=C 390.3, O-O in OO 209.5
Formed: C-O in C=CC=CC=CC(=C)O 391.1, H-O in O 496.4
ΔH = 599.8 - 887.5 = -287.7 kJ/mol